# Heats of reaction, calculated (gas phase, 298.15 K, from a machine-learned potential, ±0.03 eV)

reaction: ΔH (eV)
CSCN(C)C(=O)CCc1ccccc1 + methane, C ⇌ CCCc1ccccc1 + CSCN(C)C=O: 0.349
CSCN(C)C(=O)CN(C)C + water, O ⇌ CN(C)CC(=O)O + CNCSC: 0.251